# Calculated proton affinities (gas phase, 298.15 K, machine-learned potential, ±2 kJ/mol)

## CC(=O)NCOc1cccc(C(C)(C)C)c1

ion formed: atom; proton affinity (kJ/mol)
CC(=[OH+])NCOc1cccc(C(C)(C)C)c1: O; 895.7

## CC(C)C=C(c1ccc(C#N)cc1)C1CC1

CC(C)C=C(c1ccc(C#[NH+])cc1)C1CC1: N; 840.0

## CC(=O)c1cc(C#N)[nH]n1

CC(=O)c1cc(C#N)[nH][nH+]1: N; 828.2
CC(=[OH+])c1cc(C#N)[nH]n1: O; 827.9
CC(=O)c1cc(C#[NH+])[nH]n1: N; 763.3

## Nc1ccccc1C(=O)O

[NH3+]c1ccccc1C(=O)O: N; 896.7

## COC(=O)CC(=O)Cl

COC(=[OH+])CC(=O)Cl: O; 827.2

## CCOC(C#N)C(=O)Nc1nnsc1NOC

CCOC(C#N)C(=O)Nc1n[nH+]sc1NOC: N; 904.2
CCOC(C#N)C(=O)Nc1[nH+]nsc1NOC: N; 895.9
CCOC(C#N)C(=[OH+])Nc1nnsc1NOC: O; 879.5
CCOC(C#N)C(=O)Nc1nnsc1[NH2+]OC: N; 865.9
CCOC(C#[NH+])C(=O)Nc1nnsc1NOC: N; 782.6

## CC(=O)Oc1cccc(P(C)(C)=O)c1

CC(=O)Oc1cccc(P(C)(C)=[OH+])c1: O; 937.7
CC(=[OH+])Oc1cccc(P(C)(C)=O)c1: O; 840.1
CC(=O)[OH+]c1cccc(P(C)(C)=O)c1: O; 761.7

## CC(=O)c1snnc1Br

CC(=O)c1sn[nH+]c1Br: N; 848.0
CC(=O)c1s[nH+]nc1Br: N; 824.4
CC(=[OH+])c1snnc1Br: O; 801.2